# Bond strengths, calculated (isolated molecules, 298.15 K, some bonds left out, from a machine-learned potential, ±2 kJ/mol)

## C=C(C)CC(=O)OO

bond: radicals formed | bond dissociation enthalpy (kJ/mol)
C-C: C=[C]CC(=O)OO + [CH3] | 422.8
C-C: C=[C]C + [CH2]C(=O)OO | 395.3
C-O: C=C(C)C[C]=O + [O]O | 343.1
O-O: C=C(C)CC([O])=O + [OH] | 191.4
C-H: [CH]=C(C)CC(=O)OO + [H] | 470.8
C-H: [CH2]C(=C)CC(=O)OO + [H] | 372.5
C-H: C=C(C)[CH]C(=O)OO + [H] | 347.6
O-H: C=C(C)CC(=O)O[O] + [H] | 404.2

## C=C=CCc1ccc(C(F)(F)F)cc1

C-C: [CH]=C=C + [CH2]c1ccc(C(F)(F)F)cc1 | 281.7
C-C: [CH2]C=C=C + FC(F)(F)c1cc[c]cc1 | 378.4
C-C: C=C=CCc1cc[c]cc1 + F[C](F)F | 464.4
C-F: C=C=CCc1ccc([C](F)F)cc1 + [F] | 499.8
C-H: [CH]=C=CCc1ccc(C(F)(F)F)cc1 + [H] | 377.2
C-H: C=C=[C]Cc1ccc(C(F)(F)F)cc1 + [H] | 371.1
C-H: C=C=C[CH]c1ccc(C(F)(F)F)cc1 + [H] | 331.8
C-H: C=C=CCc1[c]cc(C(F)(F)F)cc1 + [H] | 473.7
C-H: C=C=CCc1c[c]c(C(F)(F)F)cc1 + [H] | 476.3